## Calculated bonds broken and formed (gas phase, 298.15 K, bond dissociation enthalpies in kJ/mol, machine-learned potential, ±2 kJ/mol)

CCC(O)C(=O)OCO + BrBr → CC(Br)C(O)C(=O)OCO + Br; broken C-H in CCC(O)C(=O)OCO 419.2, Br-Br in BrBr 192.5; formed C-Br in CC(Br)C(O)C(=O)OCO 298.8, H-Br in Br 364.7; ΔH 611.7 - 663.5 = -51.8 kJ/mol